## Interaction energies (computed, gas phase, molecules kept rigid in the shapes that they have in contact, zero with the same shapes far apart, from a machine-learned potential, ±0.1 kcal/mol)

### acetone (CC(C)=O) and pyrrole (c1cc[nH]c1), O···H

distance (Å): interaction energy (kcal/mol)
1.58: -2.7
1.78: -6.3
1.98: -7.1
2.18: -6.7
2.38: -5.8
2.68: -4.5
2.98: -3.4
3.48: -2.2
3.98: -1.4
4.98: -0.7
5.98: -0.4
7.98: -0.2

### N=C=NCO and methane (C), C···C

3.01: -0.6
3.21: -1.6
3.41: -1.8
3.61: -1.7
3.81: -1.4
4.11: -1.1
4.41: -0.7
4.91: -0.4
5.41: -0.2
6.41: -0.1
7.41: 0.0
9.41: 0.0

### CS[N@@]1C[C@@H]1S and formamide (NC=O), N···H

1.57: -6.0
1.77: -11.1
1.97: -12.2
2.17: -11.6
2.37: -10.2
2.67: -7.9
2.97: -5.9
3.47: -3.6
3.97: -2.2
4.97: -0.9
5.97: -0.4
7.97: -0.1

### CC(=N)N(C)C and hydrogen chloride (Cl), N···H

1.21: -4.9
1.41: -12.7
1.61: -14.2
1.81: -13.4
2.01: -11.7
2.31: -8.9
2.61: -6.5
3.11: -3.9
3.61: -2.4
4.61: -1.0
5.61: -0.5
7.61: -0.2

### O=COCBr and benzonitrile (N#Cc1ccccc1), Br···C

3.32: -1.9
3.52: -4.0
3.72: -4.5
3.92: -4.2
4.12: -3.7
4.42: -2.8
4.72: -2.0
5.22: -1.1
5.72: -0.6
6.72: -0.2
7.72: -0.1
9.72: 0.0

### N[C@@H]1C=N1 and methane (C), C···C

3.24: -0.4
3.44: -1.1
3.64: -1.3
3.84: -1.2
4.04: -1.0
4.34: -0.7
4.64: -0.5
5.14: -0.3
5.64: -0.2
6.64: -0.1
7.64: 0.0
9.64: 0.0